## Heats of reaction (calculated, isolated molecules, 298.15 K, ±3 kJ/mol)

| reaction | heat of reaction (kJ/mol) | ΔG (kJ/mol) |
| --- | --- | --- |
| C=CCNC=CBr + O -> OCCCNC=CBr | -39 | 7 |
| C=CCNC=CBr + ClCl -> C=CC(Cl)NC=CBr + Cl | -136 | -134 |
| C=CCNC=CBr + Cl -> C=CCNC=CCl + Br | 7 | 7 |
| C=CCNC=CBr + C -> C=C + CCNC=CBr | 21 | 16 |
| C=CCNC=CBr + Cl -> C=CCNCC(Cl)Br | -29 | 16 |
| C=CCNC=CBr + C=CC=C -> C=CCNC1CC=CCC1Br | -157 | -95 |
| C=CCNC=CBr + BrBr -> C=CCNC(Br)C(Br)Br | -101 | -54 |
| C=CCNC=CBr + Cl -> ClCCCNC=CBr | -65 | -20 |
| C=CCNC=CC + C=CC=C -> CC=CNCC1CC=CCC1 | -166 | -105 |
| C=CCNC=CC + [H][H] -> C=CCNCCC | -99 | -63 |
| C=CCNC=CC + Cl -> C=CCNC(Cl)CC | -71 | -26 |
| C=CCNC=CC + C=CC=C -> C=CCNC1CC=CCC1C | -148 | -86 |
| C=CCNC=CC + Br -> CC=CNCC(C)Br | -87 | -41 |
| C=CCNC=CC + C -> C=C + CC=CNCC | 19 | 16 |
| C=CCNC=CC + [H][H] -> CC=CNCCC | -128 | -92 |
| C=CCNC=CC + ClCl -> C=CC(Cl)NC=CC + Cl | -140 | -139 |
| C=CCNC=CC#CC + C=CC=C -> C=CCNC1CC=CCC1C#CC | -128 | -66 |
| C=CCNC=CC#CC + [H][H] -> CC#CC=CNCCC | -119 | -86 |
| C=CCNC=CC#CC + O -> CC#CC=CNCC(C)O | -53 | -7 |
| C=CCNC=CC#CC + Br -> C=CCNCC(Br)C#CC | -22 | 22 |
| C=CCNC=CC#CC + Cl -> C=CCNC(Cl)CC#CC | -41 | 2 |
| C=CCNC=CC#CC + [H][H] -> C=CCNC=CC=CC | -157 | -118 |
| C=CCNC=CC#CC + BrBr -> C=CCNC(Br)C(Br)C#CC | -95 | -48 |
| C=CCNC=CC#CC + C=CC=C -> CC#CC=CNCC1CC=CCC1 | -166 | -104 |
| C=CCNC=CC(=C)C + ClCl -> C=CCNC=CC(=C)CCl + Cl | -114 | -112 |
| C=CCNC=CC(=C)C + C=CC=C -> C=CCNC1CC=CCC1C(=C)C | -127 | -66 |
| C=CCNC=CC(=C)C + Br -> C=CCNC(Br)CC(=C)C | -57 | -11 |
| C=CCNC=CC(=C)C + Cl -> C=C(C)C=CNCCCCl | -62 | -16 |
| C=CCNC=CC(=C)C + O -> C=CCNC=CC(C)(C)O | -31 | 17 |
| C=CCNC=CC(=C)C + Cl -> C=CCNC=CC(C)(C)Cl | -53 | -8 |
| C=CCNC=CC(=C)C + BrBr -> C=CCNC=CC(C)(Br)CBr | -107 | -56 |
| C=CCNC=CC(=C)C + BrBr -> C=CCNC(Br)C(Br)C(=C)C | -104 | -55 |